# Bond strengths (computed, gas phase, 298.15 K, machine-learned potential, ±0.5 kcal/mol)

## C[Si](C)(C)C(O)Cc1ccco1

bond: radicals formed; bond dissociation enthalpy (kcal/mol)
- C-Si: [CH3] + C[Si](C)C(O)Cc1ccco1; 92.7
- C-Si: C[Si](C)C + O[CH]Cc1ccco1; 83.0
- C-O: C[Si](C)(C)[CH]Cc1ccco1 + [OH]; 89.9
- C-C: C[Si](C)(C)[CH]O + [CH2]c1ccco1; 67.2
- C-C: [CH2]C(O)[Si](C)(C)C + [c]1ccco1; 110.9
- C-H: [CH2][Si](C)(C)C(O)Cc1ccco1 + [H]; 101.0
- C-H: C[Si](C)(C)[C](O)Cc1ccco1 + [H]; 89.4
- O-H: C[Si](C)(C)C([O])Cc1ccco1 + [H]; 95.0
- C-H: C[Si](C)(C)C(O)[CH]c1ccco1 + [H]; 85.4
- C-H: C[Si](C)(C)C(O)Cc1[c]cco1 + [H]; 120.0
- C-H: C[Si](C)(C)C(O)Cc1c[c]co1 + [H]; 119.8
- C-H: C[Si](C)(C)C(O)Cc1cc[c]o1 + [H]; 119.8

## C[Si](C)(C)C(O)Cc1cccs1

- C-Si: [CH3] + C[Si](C)C(O)Cc1cccs1; 93.1
- C-Si: C[Si](C)C + O[CH]Cc1cccs1; 83.0
- C-O: C[Si](C)(C)[CH]Cc1cccs1 + [OH]; 90.2
- C-C: C[Si](C)(C)[CH]O + [CH2]c1cccs1; 68.0
- C-C: [CH2]C(O)[Si](C)(C)C + [c]1cccs1; 107.0
- C-H: [CH2][Si](C)(C)C(O)Cc1cccs1 + [H]; 101.0
- C-H: C[Si](C)(C)[C](O)Cc1cccs1 + [H]; 89.2
- O-H: C[Si](C)(C)C([O])Cc1cccs1 + [H]; 94.7
- C-H: C[Si](C)(C)C(O)[CH]c1cccs1 + [H]; 85.2
- C-H: C[Si](C)(C)C(O)Cc1[c]ccs1 + [H]; 115.4
- C-H: C[Si](C)(C)C(O)Cc1c[c]cs1 + [H]; 115.3
- C-H: C[Si](C)(C)C(O)Cc1cc[c]s1 + [H]; 117.6

## C[Si](C)(C)C(O)Cc1ccncc1

- C-Si: [CH3] + C[Si](C)C(O)Cc1ccncc1; 93.4
- C-Si: C[Si](C)C + O[CH]Cc1ccncc1; 83.5
- C-O: C[Si](C)(C)[CH]Cc1ccncc1 + [OH]; 90.1
- C-C: C[Si](C)(C)[CH]O + [CH2]c1ccncc1; 71.0
- C-C: [CH2]C(O)[Si](C)(C)C + [c]1ccncc1; 101.3
- C-H: [CH2][Si](C)(C)C(O)Cc1ccncc1 + [H]; 101.3
- C-H: C[Si](C)(C)[C](O)Cc1ccncc1 + [H]; 89.3
- O-H: C[Si](C)(C)C([O])Cc1ccncc1 + [H]; 94.7
- C-H: C[Si](C)(C)C(O)[CH]c1ccncc1 + [H]; 89.4
- C-H: C[Si](C)(C)C(O)Cc1[c]cncc1 + [H]; 113.1
- C-H: C[Si](C)(C)C(O)Cc1c[c]ncc1 + [H]; 107.3

## C[Si](C)(C)CC(O)[Si](C)(C)C

- C-Si: [CH3] + C[Si](C)CC(O)[Si](C)(C)C; 92.1
- C-Si: C[Si](C)C + [CH2]C(O)[Si](C)(C)C; 87.2
- C-C: [CH2][Si](C)(C)C + C[Si](C)(C)[CH]O; 77.8
- C-O: C[Si](C)(C)[CH]C[Si](C)(C)C + [OH]; 85.3
- C-Si: C[Si](C)(C)C[CH]O + C[Si](C)C; 80.3
- C-Si: C[Si](C)C(O)C[Si](C)(C)C + [CH3]; 92.3
- C-H: [CH2][Si](C)(C)CC(O)[Si](C)(C)C + [H]; 101.1
- C-H: C[Si](C)(C)[CH]C(O)[Si](C)(C)C + [H]; 93.6
- C-H: C[Si](C)(C)C[C](O)[Si](C)(C)C + [H]; 86.0
- O-H: C[Si](C)(C)CC([O])[Si](C)(C)C + [H]; 92.2
- C-H: [CH2][Si](C)(C)C(O)C[Si](C)(C)C + [H]; 100.6

## BrCC=CCC1CC1

- C-Br: [Br] + [CH2]C=CCC1CC1; 56.7
- C-C: [CH2]Br + [CH]=CCC1CC1; 101.5
- C-C: [CH]=CCBr + [CH2]C1CC1; 99.3
- C-C: [CH2]C=CCBr + [CH]1CC1; 83.2
- C-H: Br[CH]C=CCC1CC1 + [H]; 85.7
- C-H: BrC[C]=CCC1CC1 + [H]; 107.6
- C-H: BrCC=[C]CC1CC1 + [H]; 109.1
- C-H: BrCC=C[CH]C1CC1 + [H]; 82.5
- C-H: BrCC=CC[C]1CC1 + [H]; 106.7
- C-H: BrCC=CCC1[CH]C1 + [H]; 108.8

## BrCC=CCCc1ccccc1

- C-Br: [Br] + [CH2]C=CCCc1ccccc1; 57.1
- C-C: [CH2]Br + [CH]=CCCc1ccccc1; 101.9
- C-C: [CH]=CCBr + [CH2]Cc1ccccc1; 102.9
- C-C: [CH2]C=CCBr + [CH2]c1ccccc1; 62.6
- C-C: [CH2]CC=CCBr + [c]1ccccc1; 103.5
- C-H: Br[CH]C=CCCc1ccccc1 + [H]; 86.4
- C-H: BrC[C]=CCCc1ccccc1 + [H]; 107.9
- C-H: BrCC=[C]CCc1ccccc1 + [H]; 108.2
- C-H: BrCC=C[CH]Cc1ccccc1 + [H]; 85.4
- C-H: BrCC=CC[CH]c1ccccc1 + [H]; 88.4
- C-H: BrCC=CCCc1[c]cccc1 + [H]; 112.6
- C-H: BrCC=CCCc1c[c]ccc1 + [H]; 112.7
- C-H: BrCC=CCCc1cc[c]cc1 + [H]; 112.9